Calculated enthalpies of homolysis (gas phase, 298.15 K, ±0.5 kcal/mol):

CC(=N)OCC#N:

bond: radicals formed | enthalpy of homolysis (kcal/mol)
- C-C: [CH2]OC(C)=N + [C]#N | 115.3
- N-H: CC(=[N])OCC#N + [H] (hydrogen atom) | 99.8
- C-O: C[C]=N + N#CC[O] | 99.6
- C-C: [CH3] (methyl radical) + N#CCO[C]=N | 97.3
- C-H: [CH2]C(=N)OCC#N + [H] (hydrogen atom) | 96.4
- C-H: CC(=N)O[CH]C#N + [H] (hydrogen atom) | 90.1
- C-O: CC(=N)[O] + [CH2]C#N | 68.5

ClC1CCO1:

- C-H: ClC1[CH]CO1 + [H] (hydrogen atom) | 102.1
- C-H: ClC1C[CH]O1 + [H] (hydrogen atom) | 97.8
- C-H: Cl[C]1CCO1 + [H] (hydrogen atom) | 95.4
- C-Cl: [Cl] (chlorine atom) + [CH]1CCO1 | 84.4

CC(=O)NC1CNCC1[Si](C)(C)C:

- N-H: CC(=O)[N]C1CNCC1[Si](C)(C)C + [H] (hydrogen atom) | 106.4
- C-H: [CH2][Si](C)(C)C1CNCC1NC(C)=O + [H] (hydrogen atom) | 101.0
- C-H: [CH2]C(=O)NC1CNCC1[Si](C)(C)C + [H] (hydrogen atom) | 98.4
- C-N: C[C]=O (acetyl radical) + C[Si](C)(C)C1CNCC1[NH] | 96.9
- C-N: CC([NH])=O + C[Si](C)(C)C1[CH]CNC1 | 94.9
- C-H: CC(=O)N[C]1CNCC1[Si](C)(C)C + [H] (hydrogen atom) | 93.3
- C-Si: CC(=O)NC1CNCC1[Si](C)C + [CH3] (methyl radical) | 92.8
- N-H: CC(=O)NC1C[N]CC1[Si](C)(C)C + [H] (hydrogen atom) | 92.4
- C-H: CC(=O)NC1CNC[C]1[Si](C)(C)C + [H] (hydrogen atom) | 92.3
- C-H: CC(=O)NC1[CH]NCC1[Si](C)(C)C + [H] (hydrogen atom) | 90.5
- C-H: CC(=O)NC1CN[CH]C1[Si](C)(C)C + [H] (hydrogen atom) | 90.1
- C-Si: CC(=O)NC1[CH]CNC1 + C[Si](C)C | 88.7
- C-C: [CH3] (methyl radical) + C[Si](C)(C)C1CNCC1N[C]=O | 88.3

Fc1cnccc1Cc1ccccc1:

- C-F: [F] (fluorine atom) + [c]1cnccc1Cc1ccccc1 | 125.4
- C-H: Fc1cnccc1Cc1cc[c]cc1 + [H] (hydrogen atom) | 113.0
- C-H: Fc1cnc[c]c1Cc1ccccc1 + [H] (hydrogen atom) | 112.9
- C-H: Fc1cnccc1Cc1c[c]ccc1 + [H] (hydrogen atom) | 112.6
- C-H: Fc1cnccc1Cc1[c]cccc1 + [H] (hydrogen atom) | 112.5
- C-H: Fc1cn[c]cc1Cc1ccccc1 + [H] (hydrogen atom) | 107.9
- C-H: Fc1[c]nccc1Cc1ccccc1 + [H] (hydrogen atom) | 107.7
- C-C: Fc1[c]ccnc1 + [CH2]c1ccccc1 (benzyl radical) | 93.2
- C-C: [CH2]c1ccncc1F + [c]1ccccc1 (phenyl radical) | 91.3
- C-H: Fc1cnccc1[CH]c1ccccc1 + [H] (hydrogen atom) | 83.4

CN(C)CC(=O)N(C)CO:

- O-H: CN(C)CC(=O)N(C)C[O] + [H] (hydrogen atom) | 108.2
- C-H: [CH2]N(C)CC(=O)N(C)CO + [H] (hydrogen atom) | 95.6
- C-N: C[N]C(=O)CN(C)C + [CH2]O | 95.4
- C-O: [CH2]N(C)C(=O)CN(C)C + [OH] (hydroxyl radical) | 94.7
- C-H: [CH2]N(CO)C(=O)CN(C)C + [H] (hydrogen atom) | 93.9
- C-N: CN(C)C[C]=O + C[N]CO | 93.9
- C-N: CN(C)CC(=O)[N]CO + [CH3] (methyl radical) | 93.0
- C-H: CN(C)CC(=O)N(C)[CH]O + [H] (hydrogen atom) | 92.8
- C-H: CN(C)[CH]C(=O)N(C)CO + [H] (hydrogen atom) | 86.0
- C-C: [CH2]N(C)C + CN([C]=O)CO | 81.1
- C-N: [CH3] (methyl radical) + C[N]CC(=O)N(C)CO | 79.9
- C-N: C[N]C + [CH2]C(=O)N(C)CO | 78.6

Nc1ncc(F)[nH]1:

- C-F: Nc1nc[c][nH]1 + [F] (fluorine atom) | 127.3
- C-H: Nc1n[c]c(F)[nH]1 + [H] (hydrogen atom) | 119.4
- C-N: [NH2] (amino radical) + Fc1cn[c][nH]1 | 109.5
- N-H: [NH]c1ncc(F)[nH]1 + [H] (hydrogen atom) | 82.7
- N-H: NC1=NC=C(F)[N]1 + [H] (hydrogen atom) | 72.1

N#Cc1ccc(-c2cccc(Br)c2)cc1:

- C-C: [C]#N + Brc1cccc(-c2cc[c]cc2)c1 | 133.9
- C-C: N#Cc1cc[c]cc1 + Brc1c[c]ccc1 | 118.4
- C-H: N#Cc1[c]cc(-c2cccc(Br)c2)cc1 + [H] (hydrogen atom) | 114.5
- C-H: N#Cc1ccc(-c2cc[c]c(Br)c2)cc1 + [H] (hydrogen atom) | 114.5
- C-H: N#Cc1ccc(-c2[c]c(Br)ccc2)cc1 + [H] (hydrogen atom) | 113.9
- C-H: N#Cc1ccc(-c2[c]ccc(Br)c2)cc1 + [H] (hydrogen atom) | 113.3
- C-H: N#Cc1c[c]c(-c2cccc(Br)c2)cc1 + [H] (hydrogen atom) | 113.2
- C-H: N#Cc1ccc(-c2c[c]cc(Br)c2)cc1 + [H] (hydrogen atom) | 113.0
- C-Br: N#Cc1ccc(-c2c[c]ccc2)cc1 + [Br] (bromine atom) | 81.9

O=C(COC(F)(F)F)OC(=O)CB(O)O:

- B-O: O=C(C[B]O)OC(=O)COC(F)(F)F + [OH] (hydroxyl radical) | 151.4
- C-F: O=C(CO[C](F)F)OC(=O)CB(O)O + [F] (fluorine atom) | 126.6
- O-H: [O]B(O)CC(=O)OC(=O)COC(F)(F)F + [H] (hydrogen atom) | 117.1
- C-B: [CH2]C(=O)OC(=O)COC(F)(F)F + O[B]O | 102.8
- C-O: [O]CC(=O)OC(=O)CB(O)O + F[C](F)F | 100.8
- C-H: O=C([CH]B(O)O)OC(=O)COC(F)(F)F + [H] (hydrogen atom) | 93.6
- C-O: [O]C(=O)COC(F)(F)F + O=[C]CB(O)O | 91.9
- C-C: O=[C]OC(=O)COC(F)(F)F + [CH2]B(O)O | 90.7
- C-H: O=C([CH]OC(F)(F)F)OC(=O)CB(O)O + [H] (hydrogen atom) | 90.2
- C-O: O=[C]COC(F)(F)F + [O]C(=O)CB(O)O | 89.5
- C-O: [CH2]C(=O)OC(=O)CB(O)O + [O]C(F)(F)F | 88.3
- C-C: O=[C]OC(=O)CB(O)O + [CH2]OC(F)(F)F | 85.0